## Calculated bond dissociation enthalpies (gas phase, 298.15 K, machine-learned potential, ±0.6 kcal/mol)

### CC(C)(C)C1CN(C2CC2)CCO1

bond,radicals formed,bond dissociation enthalpy (kcal/mol)
C-H,CC(C)(C)C1CN(C2[CH]C2)CCO1 + [H],110.0
C-H,[CH2]C(C)(C)C1CN(C2CC2)CCO1 + [H],101.8
C-H,CC(C)(C)C1CN([C]2CC2)CCO1 + [H],99.8
C-H,CC(C)(C)C1CN(C2CC2)C[CH]O1 + [H],97.1
C-H,CC(C)(C)[C]1CN(C2CC2)CCO1 + [H],96.0
C-H,CC(C)(C)C1CN(C2CC2)[CH]CO1 + [H],93.5
C-H,CC(C)(C)C1[CH]N(C2CC2)CCO1 + [H],92.9
C-N,CC(C)(C)C1C[N]CCO1 + [CH]1CC1,91.5
C-C,[CH3] + C[C](C)C1CN(C2CC2)CCO1,87.2
C-C,C[C](C)C + [CH]1CN(C2CC2)CCO1,85.3

### CC(C)(C)C1CN(C=O)CCO1

bond,radicals formed,bond dissociation enthalpy (kcal/mol)
C-H,[CH2]C(C)(C)C1CN(C=O)CCO1 + [H],101.8
C-H,CC(C)(C)C1CN(C=O)C[CH]O1 + [H],97.3
C-H,CC(C)(C)[C]1CN(C=O)CCO1 + [H],96.5
C-H,CC(C)(C)C1CN([C]=O)CCO1 + [H],94.3
C-H,CC(C)(C)C1CN(C=O)[CH]CO1 + [H],94.3
C-N,CC(C)(C)C1C[N]CCO1 + [CH]=O,93.9
C-H,CC(C)(C)C1[CH]N(C=O)CCO1 + [H],93.7
C-C,[CH3] + C[C](C)C1CN(C=O)CCO1,87.9
C-C,C[C](C)C + O=CN1C[CH]OCC1,85.9